## Bond dissociation enthalpies of CC1CC2CCNCC12, computed (isolated molecules, 298.15 K, machine-learned potential, ±2 kJ/mol)

bond	radicals formed	bond dissociation enthalpy (kJ/mol)
C-H	CC1CC2CCN[CH]C12 + hydrogen atom, [H]	376
C-C	methyl radical, [CH3] + [CH]1CC2CCNCC12	385
C-H	CC1CC2C[CH]NCC12 + hydrogen atom, [H]	387
N-H	CC1CC2CC[N]CC12 + hydrogen atom, [H]	397
C-H	CC1CC2[CH]CNCC12 + hydrogen atom, [H]	411
C-H	CC1C[C]2CCNCC21 + hydrogen atom, [H]	413
C-H	C[C]1CC2CCNCC12 + hydrogen atom, [H]	414
C-H	CC1CC2CCNC[C]12 + hydrogen atom, [H]	419
C-H	[CH2]C1CC2CCNCC12 + hydrogen atom, [H]	425
C-H	CC1[CH]C2CCNCC12 + hydrogen atom, [H]	426